# Geometry (computed, isolated molecules, Å, at the energy minimum)

## CC(=O)c1c(CN)cc2cnc3ccc(N)cc3c2c1O, C16H15N3O2

Rotational constants (GHz): 0.618, 0.202, 0.157

36
CC(=O)c1c(CN)cc2cnc3ccc(N)cc3c2c1O C16H15N3O2
C -2.4739 3.4473 -0.8368
C -2.2589 1.9609 -0.7858
O -3.2621 1.2455 -0.7261
C -0.9036 1.3665 -0.6902
C 0.2863 2.0274 -1.1249
C 0.3013 3.2693 -1.9826
N -0.4609 3.0476 -3.2139
C 1.4974 1.4469 -0.8541
C 1.6014 0.2389 -0.1379
C 2.8977 -0.2860 0.1624
N 3.1104 -1.3873 0.8111
C 2.0109 -2.1026 1.2283
C 2.2792 -3.2866 1.9395
C 1.2641 -4.0828 2.4017
C -0.0738 -3.7188 2.1576
N -1.1034 -4.5042 2.6738
C -0.3592 -2.5555 1.4639
C 0.6665 -1.7159 0.9835
C 0.4618 -0.4714 0.2639
C -0.8032 0.0989 -0.0781
O -1.8978 -0.6002 0.2269
H -1.8215 3.9626 -0.1346
H -2.2717 3.8078 -1.8426
H -3.5131 3.6345 -0.5846
H -0.1344 4.1211 -1.4639
H 1.3502 3.5186 -2.1642
H -0.0810 2.2507 -3.7089
H -0.3692 3.8461 -3.8289
H 2.4082 1.9174 -1.2023
H 3.7671 0.2738 -0.1675
H 3.3159 -3.5400 2.1077
H 1.4812 -4.9866 2.9559
H -0.8719 -5.4767 2.7857
H -1.9892 -4.3832 2.2123
H -1.3881 -2.2919 1.2956
H -2.6628 -0.0923 -0.1420

## CC(=O)c1c(CO)c(CN)cc(NC/C=N/O)c1NC(=O)[C@H](C)F, C15H21FN4O4

Rotational constants (GHz): 0.213, 0.209, 0.118

45
CC(=O)c1c(CO)c(CN)cc(NC/C=N/O)c1NC(=O)[C@H](C)F C15H21FN4O4
C -0.9396 0.5439 -3.4316
C -1.0352 -0.6456 -2.5179
O -0.9905 -1.7851 -2.9386
C -1.0752 -0.3683 -1.0396
C -2.1476 0.3275 -0.4735
C -3.3400 0.7025 -1.3045
O -3.3123 2.1087 -1.5728
C -2.1100 0.6112 0.8978
C -3.1823 1.4338 1.5739
N -3.0303 2.8810 1.4208
C -1.0221 0.1924 1.6532
C 0.0424 -0.5404 1.1141
N 1.0680 -1.0491 1.8901
C 1.1568 -0.7268 3.3008
C 1.6209 0.6748 3.5634
N 2.6315 0.8473 4.3172
O 2.9303 2.2098 4.4448
C -0.0053 -0.8249 -0.2644
N 0.9591 -1.6558 -0.8921
C 2.2970 -1.5108 -0.8516
O 2.9024 -0.6804 -0.1857
C 3.0831 -2.4779 -1.7218
C 3.8539 -1.7395 -2.7887
F 2.2264 -3.3929 -2.3256
H -1.1178 0.2369 -4.4582
H -1.6095 1.3466 -3.1302
H 0.0773 0.9345 -3.3442
H -3.3450 0.1393 -2.2401
H -4.2564 0.4450 -0.7699
H -4.1400 2.3485 -1.9966
H -3.1847 1.2036 2.6393
H -4.1676 1.1621 1.1959
H -2.9909 3.0981 0.4320
H -2.1433 3.1692 1.8146
H -1.0208 0.4301 2.7080
H 1.9627 -1.0117 1.4148
H 1.8640 -1.4109 3.7649
H 0.1867 -0.9029 3.7665
H 1.1250 1.5215 3.0946
H 3.7105 2.1998 5.0029
H 0.6004 -2.3302 -1.5528
H 3.7476 -3.0403 -1.0665
H 3.1638 -1.2275 -3.4576
H 4.4521 -2.4406 -3.3652
H 4.5049 -1.0062 -2.3197

## CC(=O)c1c(CO)c(CN)cc(NC/C=N\O)c1NC(=O)[C@H](C)F, C15H21FN4O4

Rotational constants (GHz): 0.240, 0.180, 0.115

45
CC(=O)c1c(CO)c(CN)cc(NC/C=N\O)c1NC(=O)[C@H](C)F C15H21FN4O4
C -1.4667 -2.5086 -2.3361
C -1.8271 -1.3913 -1.4003
O -2.8825 -1.3697 -0.7963
C -0.7782 -0.3425 -1.1409
C -0.3095 0.4678 -2.1742
C -0.9012 0.3802 -3.5620
O -0.1107 -0.3765 -4.4599
C 0.7110 1.3933 -1.8934
C 1.3114 2.2558 -2.9719
N 2.0327 1.4248 -3.9513
C 1.2187 1.4766 -0.6078
C 0.7242 0.7096 0.4504
N 1.2738 0.9104 1.7289
C 0.8562 2.1331 2.4035
C 1.6835 2.3395 3.6327
N 1.4955 3.2441 4.5107
O 0.3944 4.0441 4.1585
C -0.2991 -0.2015 0.1747
N -0.9393 -0.9516 1.1952
C -0.3373 -1.7515 2.1024
O 0.8683 -1.8487 2.2748
C -1.2804 -2.5828 2.9579
C -1.0697 -4.0571 2.7126
F -2.6034 -2.2546 2.6805
H -0.7492 -3.1462 -1.8128
H -2.3532 -3.0888 -2.5749
H -0.9684 -2.1488 -3.2344
H -1.8814 -0.0917 -3.5287
H -1.0597 1.3920 -3.9474
H 0.7466 0.0837 -4.4943
H 1.9532 3.0043 -2.5008
H 0.5312 2.7921 -3.5127
H 2.8065 0.9593 -3.4922
H 2.4293 2.0077 -4.6778
H 2.0267 2.1645 -0.3904
H 1.1683 0.0856 2.3039
H -0.2054 2.1355 2.6773
H 0.9991 2.9822 1.7327
H 2.5241 1.6842 3.8214
H 0.3515 4.6643 4.8893
H -1.9396 -1.0570 1.0984
H -1.0937 -2.3218 3.9993
H -0.0309 -4.3087 2.9114
H -1.7160 -4.6367 3.3668
H -1.3036 -4.2987 1.6770

## CC(=O)c1c(CO)ncnc1OCc1ncc(S(C)(=O)=O)[nH]1, C12H14N4O5S

Rotational constants (GHz): 0.455, 0.139, 0.119

36
CC(=O)c1c(CO)ncnc1OCc1ncc(S(C)(=O)=O)[nH]1 C12H14N4O5S
C 0.6405 -1.5908 3.6357
C -0.0747 -2.2584 2.4928
O -0.0029 -3.4591 2.3263
C -0.9282 -1.4522 1.5620
C -2.0670 -2.0096 0.9768
C -2.5394 -3.4254 1.2122
O -3.8870 -3.5882 0.8573
N -2.8478 -1.3033 0.1429
C -2.4819 -0.0627 -0.1209
N -1.4138 0.5733 0.3635
C -0.6579 -0.1187 1.2074
O 0.4270 0.4571 1.7314
C 0.6415 1.8608 1.4830
C 1.3149 2.1188 0.1832
N 2.5658 2.5301 0.0596
C 2.7689 2.6794 -1.2834
C 1.6255 2.3459 -1.9679
S 1.2273 2.2868 -3.6590
C 1.8614 0.7314 -4.1993
O 1.9594 3.3133 -4.3293
O -0.2046 2.2220 -3.7223
N 0.7077 1.9886 -1.0165
H 0.8474 -2.3461 4.3878
H 1.5795 -1.1715 3.2789
H 0.0566 -0.7747 4.0556
H -2.4154 -3.6958 2.2590
H -1.8896 -4.0926 0.6387
H -4.0918 -2.8858 0.2282
H -3.1043 0.4989 -0.8050
H -0.3085 2.3852 1.5522
H 1.3124 2.1805 2.2726
H 3.7037 3.0222 -1.6901
H 1.5990 0.6511 -5.2522
H 2.9399 0.7286 -4.0721
H 1.3915 -0.0635 -3.6271
H -0.2551 1.7242 -1.1621